Deprotonation enthalpies (computed, isolated molecules, 298.15 K, from a machine-learned potential, ±1.8 kJ/mol):

**C#CC=CCC#C**

ion formed     atom  deprotonation enthalpy (kJ/mol)
[C-]#CC=CCC#C  C     1548
[C-]#CCC=CC#C  C     1566

**C#CC=CCC=C**

ion formed     atom  deprotonation enthalpy (kJ/mol)
[C-]#CC=CCC=C  C     1556

**C#CC=CCCl**

ion formed    atom  deprotonation enthalpy (kJ/mol)
[C-]#CC=CCCl  C     1535